Calculated bond lengths and angles (isolated molecules, atoms numbered as in the SMILES, hydrogens last)

CO[C@@H]1Cc2sc(Cl)nc2C[C@@H]1[Si](C)(C)[C@@H](Br)OC[C@@H]1CCNC1

| bond | length (Å) |
| --- | --- |
| C1-O2 | 1.410 |
| O2-C3 | 1.420 |
| C3-C4 | 1.534 |
| C4-C5 | 1.494 |
| C5:S6 | 1.725 |
| S6:C7 | 1.726 |
| C7-Cl8 | 1.710 |
| C7:N9 | 1.289 |
| N9:C10 | 1.382 |
| C10-C11 | 1.493 |
| C11-C12 | 1.538 |
| C12-Si13 | 1.893 |
| Si13-C14 | 1.859 |
| Si13-C15 | 1.860 |
| Si13-C16 | 1.900 |
| C16-Br17 | 2.007 |
| C16-O18 | 1.378 |
| O18-C19 | 1.423 |
| C19-C20 | 1.514 |
| C20-C21 | 1.542 |
| C21-C22 | 1.551 |
| C22-N23 | 1.468 |
| N23-C24 | 1.462 |
| C12-C3 | 1.529 |
| C24-C20 | 1.536 |
| C10:C5 | 1.360 |

| angle | value (degrees) |
| --- | --- |
| C1-O2-C3 | 113.9 |
| O2-C3-C4 | 112.8 |
| O2-C3-C12 | 106.6 |
| C4-C3-C12 | 111.9 |
| C3-C4-C5 | 110.3 |
| C4-C5-S6 | 125.2 |
| C4-C5-C10 | 125.2 |
| S6-C5-C10 | 109.5 |
| C5-S6-C7 | 88.5 |
| S6-C7-Cl8 | 120.0 |
| S6-C7-N9 | 116.4 |
| Cl8-C7-N9 | 123.6 |
| C7-N9-C10 | 109.4 |
| N9-C10-C11 | 121.2 |

CO[C@@H]1Cc2sc(Cl)nc2C[C@@H]1[Si](C)(C)[C@H](Br)OC[C@@H]1CCNC1

| bond | length (Å) |
| --- | --- |
| C1-O2 | 1.411 |
| O2-C3 | 1.420 |
| C3-C4 | 1.533 |
| C4-C5 | 1.494 |
| C5:S6 | 1.725 |
| S6:C7 | 1.726 |
| C7-Cl8 | 1.711 |
| C7:N9 | 1.289 |
| N9:C10 | 1.383 |
| C10-C11 | 1.492 |
| C11-C12 | 1.543 |
| C12-Si13 | 1.894 |
| Si13-C14 | 1.864 |
| Si13-C15 | 1.859 |
| Si13-C16 | 1.900 |
| C16-Br17 | 2.029 |
| C16-O18 | 1.368 |
| O18-C19 | 1.426 |
| C19-C20 | 1.510 |
| C20-C21 | 1.546 |
| C21-C22 | 1.535 |
| C22-N23 | 1.465 |
| N23-C24 | 1.463 |
| C12-C3 | 1.529 |
| C24-C20 | 1.548 |
| C10:C5 | 1.360 |

| angle | value (degrees) |
| --- | --- |
| C1-O2-C3 | 114.3 |
| O2-C3-C4 | 112.2 |
| O2-C3-C12 | 106.9 |
| C4-C3-C12 | 111.5 |
| C3-C4-C5 | 109.0 |
| C4-C5-S6 | 125.7 |
| C4-C5-C10 | 124.6 |
| S6-C5-C10 | 109.7 |
| C5-S6-C7 | 88.5 |
| S6-C7-Cl8 | 119.9 |
| S6-C7-N9 | 116.4 |
| Cl8-C7-N9 | 123.6 |
| C7-N9-C10 | 109.5 |
| N9-C10-C11 | 120.6 |

CO[C@@H]1Cc2sc(Cl)nc2C[C@H]1[Si](C)(C)[C@@H](Br)OC[C@H]1CCNC1

| bond | length (Å) |
| --- | --- |
| C1-O2 | 1.412 |
| O2-C3 | 1.416 |
| C3-C4 | 1.531 |
| C4-C5 | 1.496 |
| C5:S6 | 1.725 |
| S6:C7 | 1.726 |
| C7-Cl8 | 1.709 |
| C7:N9 | 1.289 |
| N9:C10 | 1.382 |
| C10-C11 | 1.495 |
| C11-C12 | 1.535 |
| C12-Si13 | 1.894 |
| Si13-C14 | 1.863 |
| Si13-C15 | 1.855 |
| Si13-C16 | 1.904 |
| C16-Br17 | 2.018 |
| C16-O18 | 1.375 |
| O18-C19 | 1.428 |
| C19-C20 | 1.507 |
| C20-C21 | 1.548 |
| C21-C22 | 1.530 |
| C22-N23 | 1.460 |
| N23-C24 | 1.460 |
| C12-C3 | 1.526 |
| C24-C20 | 1.534 |
| C10:C5 | 1.362 |

| angle | value (degrees) |
| --- | --- |
| C1-O2-C3 | 113.7 |
| O2-C3-C4 | 111.6 |
| O2-C3-C12 | 107.3 |
| C4-C3-C12 | 111.6 |
| C3-C4-C5 | 108.6 |
| C4-C5-S6 | 125.2 |
| C4-C5-C10 | 125.3 |
| S6-C5-C10 | 109.5 |
| C5-S6-C7 | 88.6 |
| S6-C7-Cl8 | 119.9 |
| S6-C7-N9 | 116.4 |
| Cl8-C7-N9 | 123.7 |
| C7-N9-C10 | 109.4 |
| N9-C10-C11 | 121.1 |

N#C[C@@](O)(CCN)C(F)(F)F

| bond | length (Å) |
| --- | --- |
| N1#C2 | 1.156 |
| C2-C3 | 1.488 |
| C3-O4 | 1.394 |
| C3-C5 | 1.535 |
| C5-C6 | 1.522 |
| C6-N7 | 1.471 |
| C3-C8 | 1.536 |
| C8-F9 | 1.337 |
| C8-F10 | 1.325 |
| C8-F11 | 1.330 |

| angle | value (degrees) |
| --- | --- |
| N1-C2-C3 | 175.8 |
| C2-C3-O4 | 110.8 |
| C2-C3-C5 | 109.0 |
| C2-C3-C8 | 107.9 |
| O4-C3-C5 | 112.8 |
| O4-C3-C8 | 106.3 |
| C5-C3-C8 | 109.9 |
| C3-C5-C6 | 112.5 |
| C5-C6-N7 | 110.4 |
| C3-C8-F9 | 110.5 |
| C3-C8-F10 | 111.5 |
| C3-C8-F11 | 110.5 |
| F9-C8-F10 | 108.1 |
| F9-C8-F11 | 107.8 |

C=C[C@@H](CN)N/C=C/c1cccs1

| bond | length (Å) |
| --- | --- |
| C1=C2 | 1.331 |
| C2-C3 | 1.497 |
| C3-C4 | 1.526 |
| C4-N5 | 1.462 |
| C3-N6 | 1.454 |
| N6-C7 | 1.383 |
| C7=C8 | 1.345 |
| C8-C9 | 1.449 |
| C9:C10 | 1.373 |
| C10:C11 | 1.422 |
| C11:C12 | 1.363 |
| C12:S13 | 1.718 |
| S13:C9 | 1.729 |

| angle | value (degrees) |
| --- | --- |
| C1-C2-C3 | 124.0 |
| C2-C3-C4 | 110.3 |
| C2-C3-N6 | 110.7 |
| C4-C3-N6 | 107.6 |
| C3-C4-N5 | 109.9 |
| C3-N6-C7 | 118.4 |
| N6-C7-C8 | 125.2 |
| C7-C8-C9 | 124.9 |
| C8-C9-C10 | 126.8 |
| C8-C9-S13 | 123.1 |
| C10-C9-S13 | 110.2 |
| C9-C10-C11 | 113.4 |
| C10-C11-C12 | 112.5 |
| C11-C12-S13 | 111.5 |

C=C[C@@H](CN)N/C=C\c1cccs1

| bond | length (Å) |
| --- | --- |
| C1=C2 | 1.331 |
| C2-C3 | 1.497 |
| C3-C4 | 1.526 |
| C4-N5 | 1.460 |
| C3-N6 | 1.455 |
| N6-C7 | 1.379 |
| C7=C8 | 1.350 |
| C8-C9 | 1.447 |
| C9:C10 | 1.377 |
| C10:C11 | 1.417 |
| C11:C12 | 1.366 |
| C12:S13 | 1.713 |
| S13:C9 | 1.731 |

| angle | value (degrees) |
| --- | --- |
| C1-C2-C3 | 124.1 |
| C2-C3-C4 | 110.2 |
| C2-C3-N6 | 110.9 |
| C4-C3-N6 | 107.6 |
| C3-C4-N5 | 109.9 |
| C3-N6-C7 | 118.2 |
| N6-C7-C8 | 127.9 |
| C7-C8-C9 | 128.8 |
| C8-C9-C10 | 125.8 |
| C8-C9-S13 | 124.5 |
| C10-C9-S13 | 109.7 |
| C9-C10-C11 | 113.6 |
| C10-C11-C12 | 112.6 |
| C11-C12-S13 | 111.4 |